Conformers (computed, gas phase, atoms numbered as in the SMILES, hydrogens last, ±0.4 kJ/mol)

**C[C@@]1(/N=C\n2cnnc2)C[C@H]1S**

conformer  shape                                                      ΔE (kJ/mol)
1          C1-C2-N3-C4 -94°; N3-C4-N5-C6 -160°; C10-C11-S12-H22 165°  0.00
2          C1-C2-N3-C4 83°; N3-C4-N5-C6 -5°; C10-C11-S12-H22 147°     1.32
3          C1-C2-N3-C4 83°; N3-C4-N5-C6 -4°; C10-C11-S12-H22 -69°     3.55
4          C1-C2-N3-C4 -80°; N3-C4-N5-C6 -180°; C10-C11-S12-H22 -81°  4.83

**C[C@@]1(/N=N/[C@]23CCCCC[C@@]24CCC[C@@H]4C3)CC[C@@H](O)C1**

conformer  shape                                                      ΔE (kJ/mol)
1          C1-C2-N3-N4 -141°; N3-N4-C5-C6 -62°; C18-C19-O20-H49 173°  0.00
2          C1-C2-N3-N4 -129°; N3-N4-C5-C6 -53°; C18-C19-O20-H49 178°  0.08
3          C1-C2-N3-N4 -117°; N3-N4-C5-C6 -77°; C18-C19-O20-H49 174°  0.90
4          C1-C2-N3-N4 86°; N3-N4-C5-C6 -83°; C18-C19-O20-H49 -62°    1.78
5          C1-C2-N3-N4 92°; N3-N4-C5-C6 -55°; C18-C19-O20-H49 -69°    3.75

**C[C@@]1(/N=N/[C@]23CCCCC[C@@]24CCC[C@H]4C3)CC[C@@H](O)C1**

conformer  shape                                                      ΔE (kJ/mol)
1          C1-C2-N3-N4 111°; N3-N4-C5-C6 -21°; C18-C19-O20-H49 -62°   0.00
2          C1-C2-N3-N4 -140°; N3-N4-C5-C6 -50°; C18-C19-O20-H49 178°  1.17
3          C1-C2-N3-N4 0°; N3-N4-C5-C6 -18°; C18-C19-O20-H49 -178°    3.87
4          C1-C2-N3-N4 -136°; N3-N4-C5-C6 -23°; C18-C19-O20-H49 59°   5.85
5          C1-C2-N3-N4 105°; N3-N4-C5-C6 -19°; C18-C19-O20-H49 61°    6.48

**C[C@@]1(/N=N/[C@]23CCCCC[C@@]24CCC[C@H]4C3)CC[C@H](O)C1**

conformer  shape                                                                                       ΔE (kJ/mol)
1          C1-C2-N3-N4 -169°; N3-N4-C5-C6 -17°; C18-C19-O20-H49 -84°; hydrogen bond O20-H···N4 1.95 Å  0.00
2          C1-C2-N3-N4 -136°; N3-N4-C5-C6 -7°; C18-C19-O20-H49 -73°; hydrogen bond O20-H···N4 2.10 Å   2.67
3          C1-C2-N3-N4 7°; N3-N4-C5-C6 -24°; C18-C19-O20-H49 -64°; hydrogen bond O20-H···N3 2.07 Å     5.11
4          C1-C2-N3-N4 9°; N3-N4-C5-C6 -10°; C18-C19-O20-H49 -63°; hydrogen bond O20-H···N3 2.12 Å     5.79